**Isomers (computed, gas phase, 298.15 K)**

**C13H17F3N4O4 (±0.3 kcal/mol)**

| isomer | enthalpy above the lowest of these (kcal/mol) |
| --- | --- |
| CN(c1nnco1)[C@@]12CCC[C@@](C)(OC(F)(F)F)[C@@H]1C[C@H]2[N+](=O)[O-] | 0.0 |
| CN(c1nnco1)[C@@]12CCC[C@](C)(OC(F)(F)F)[C@@H]1C[C@H]2[N+](=O)[O-] | 1.5 |
| CN(c1nnco1)[C@@]12CCC[C@@](C)(OC(F)(F)F)[C@H]1C[C@@H]2[N+](=O)[O-] | 17.5 |
| CN(c1nnco1)[C@@]12CCC[C@@](C)(OC(F)(F)F)[C@H]1C[C@H]2[N+](=O)[O-] | 18.8 |

**C8H14OS (±0.2 kcal/mol)**

| isomer | enthalpy above the lowest of these (kcal/mol) |
| --- | --- |
| CC(C)(C)CC(=O)/C=C\S | 0.0 |
| CC(C)(C)CC(=O)/C=C/S | 2.1 |

**C14H19NO2S2 (±0.3 kcal/mol)**

| isomer | enthalpy above the lowest of these (kcal/mol) |
| --- | --- |
| C[C@@H]1OC[C@H]2OCS[C@@H](NCc3ccccc3)[C@@H]2S1 | 0.0 |
| C[C@@H]1OC[C@@H]2OCS[C@H](NCc3ccccc3)[C@H]2S1 | 3.1 |
| C[C@@H]1OC[C@@H]2OCS[C@@H](NCc3ccccc3)[C@H]2S1 | 4.9 |
| C[C@@H]1OC[C@@H]2OCS[C@@H](NCc3ccccc3)[C@@H]2S1 | 7.1 |

**C16H30N3OPS (±0.3 kcal/mol)**

| isomer | enthalpy above the lowest of these (kcal/mol) |
| --- | --- |
| CP(C)[C@@]12NCC[C@]1(/C=N/O)C[C@H]1[C@H](CCN1C(C)(C)C)S2 | 0.0 |
| CP(C)[C@@]12NCC[C@]1(/C=N/O)C[C@@H]1[C@H](CCN1C(C)(C)C)S2 | 1.7 |
| CP(C)[C@@]12NCC[C@@]1(/C=N/O)C[C@H]1[C@H](CCN1C(C)(C)C)S2 | 7.8 |
| CP(C)[C@@]12NCC[C@@]1(/C=N/O)C[C@H]1[C@@H](CCN1C(C)(C)C)S2 | 10.1 |

**C9H10FNO2 (±0.6 kcal/mol)**

| isomer | enthalpy above the lowest of these (kcal/mol) |
| --- | --- |
| CCN(C(=O)O)c1ccc(F)cc1 | 0.0 |
| C[C@@H](Nc1ccc(F)cc1)C(=O)O | 5.2 |
| O=C(O)[C@@H](F)NCc1ccccc1 | 7.6 |
| O=C(O)[C@@H](CF)Nc1ccccc1 | 8.2 |
| CN[C@@H](C(=O)O)c1ccc(F)cc1 | 11.0 |
| N[C@@H](C(=O)OCF)c1ccccc1 | 12.7 |
| Cc1ccc([C@@H](NF)C(=O)O)cc1 | 46.0 |
| O=C(O)[C@@H](Cc1ccccc1)NF | 47.0 |

**C6H11O3P (±0.2 kcal/mol)**

| isomer | enthalpy above the lowest of these (kcal/mol) |
| --- | --- |
| CP(C)C/C(O)=C/C(=O)O | 0.0 |
| CP(C)C/C(O)=C\C(=O)O | 7.6 |